A distorted molecule: calculated positions (Å) and forces (kcal/mol/Å, ±0.2); atoms in the order of the SMILES, hydrogens last

C=C[C@H]([SiH3])N/C=C\C(F)F:

Energy above the relaxed shape: 6.5 kcal/mol

21
positions, forces
C -0.154 -0.902 2.120 0.4 1.0 -0.2
C 0.252 0.366 2.042 -0.5 -1.3 0.2
C 0.335 1.165 0.773 1.3 0.4 0.4
Si -0.907 2.595 0.780 -0.1 0.3 0.0
N 0.131 0.401 -0.447 1.4 -8.8 -5.5
C 1.121 -0.467 -0.860 15.5 -34.4 -25.6
C 1.060 -1.527 -1.753 -116.8 95.4 52.6
C -0.290 -1.837 -2.388 25.2 -7.0 1.1
F -0.219 -3.087 -2.909 -5.1 -3.9 -3.5
F -1.329 -1.842 -1.483 7.2 1.7 0.4
H -0.206 -1.407 3.073 -0.1 0.0 0.2
H -0.431 -1.467 1.241 0.0 -0.3 -0.2
H 0.527 0.895 2.948 0.0 0.2 -0.1
H 1.327 1.627 0.711 -0.2 -0.1 -0.2
H -0.594 3.536 -0.309 0.0 0.1 -0.1
H -0.851 3.294 2.078 0.0 -0.1 0.1
H -2.253 2.024 0.579 -0.2 -0.1 0.0
H -0.808 0.055 -0.572 -0.8 0.2 -0.5
H 2.097 -0.250 -0.445 -0.1 2.7 2.3
H 1.857 -2.054 -2.016 71.9 -47.1 -23.2
H -0.596 -1.164 -3.191 1.1 1.0 1.9